**Conformers, computed (gas phase, atoms numbered as in the SMILES, hydrogens last, from a machine-learned potential, ±0.1 kcal/mol)**

OCCOB(O)c1cc(Cc2cn[nH]c2)nc(O)c1/C=N/O

conformer: shape | relative energy (kcal/mol)
1: H23-O1-C2-C3 107°; O1-C2-C3-O4 172°; C2-C3-O4-B5 116°; C3-O4-B5-O6 176°; O4-B5-O6-H28 174°; hydrogen bond O1-H···N13 2.03 Å; hydrogen bond O18-H···N21 1.78 Å | 0.00
2: H23-O1-C2-C3 59°; O1-C2-C3-O4 -62°; C2-C3-O4-B5 178°; C3-O4-B5-O6 1°; O4-B5-O6-H28 -1°; hydrogen bond O18-H···N21 1.76 Å | 2.08
3: H23-O1-C2-C3 169°; O1-C2-C3-O4 -67°; C2-C3-O4-B5 97°; C3-O4-B5-O6 -167°; O4-B5-O6-H28 -175°; hydrogen bond O18-H···N21 1.78 Å | 2.53
4: H23-O1-C2-C3 178°; O1-C2-C3-O4 -180°; C2-C3-O4-B5 -145°; C3-O4-B5-O6 -12°; O4-B5-O6-H28 178° | 3.56
5: H23-O1-C2-C3 36°; O1-C2-C3-O4 58°; C2-C3-O4-B5 -160°; C3-O4-B5-O6 -24°; O4-B5-O6-H28 0°; hydrogen bond O1-H···O22 2.09 Å | 5.51

OCCOB(O)c1cc(Cc2cn[nH]c2)nc(O)c1/C=N\O

1: H23-O1-C2-C3 60°; O1-C2-C3-O4 -56°; C2-C3-O4-B5 137°; C3-O4-B5-O6 -165°; O4-B5-O6-H28 5° | 0.00
2: H23-O1-C2-C3 -49°; O1-C2-C3-O4 58°; C2-C3-O4-B5 128°; C3-O4-B5-O6 175°; O4-B5-O6-H28 178° | 2.05

O=C(Cc1ccc2ccccc2c1C(=O)O)c1ccns1

1: O1-C2-C3-C4 104°; C2-C3-C4-C5 -48°; C12-C13-C14-O15 120°; C13-C14-O16-H30 -180°; O1-C2-C17-C18 179° | 0.00
2: O1-C2-C3-C4 51°; C2-C3-C4-C5 84°; C12-C13-C14-O15 58°; C13-C14-O16-H30 -2°; O1-C2-C17-C18 178°; hydrogen bond O16-H···O1 1.82 Å | 0.81
3: O1-C2-C3-C4 57°; C2-C3-C4-C5 84°; C12-C13-C14-O15 56°; C13-C14-O16-H30 -2°; O1-C2-C17-C18 4°; hydrogen bond O16-H···O1 1.81 Å | 0.85
4: O1-C2-C3-C4 -1°; C2-C3-C4-C5 -117°; C12-C13-C14-O15 -137°; C13-C14-O16-H30 176°; O1-C2-C17-C18 -178° | 1.02
5: O1-C2-C3-C4 110°; C2-C3-C4-C5 -47°; C12-C13-C14-O15 54°; C13-C14-O16-H30 180°; O1-C2-C17-C18 2° | 2.10

CN(C)c1nnnn1CC(C)(C)C

1: C1-N2-C4-N5 106°; N7-N8-C9-C10 76°; N8-C9-C10-C11 171° | 0.00
2: C1-N2-C4-N5 21°; N7-N8-C9-C10 -71°; N8-C9-C10-C11 -49° | 0.02
3: C1-N2-C4-N5 -112°; N7-N8-C9-C10 66°; N8-C9-C10-C11 55° | 1.26

CC[C@@H]1CN(Cl)CCO1

1: C1-C2-C3-C4 -177°; C2 on C3 equatorial; Cl6 on N5 equatorial | 0.00
2: C1-C2-C3-C4 -64°; C2 on C3 equatorial; Cl6 on N5 equatorial | 0.51
3: C1-C2-C3-C4 62°; C2 on C3 equatorial; Cl6 on N5 equatorial | 0.91
4: C1-C2-C3-C4 -178°; C2 on C3 equatorial; Cl6 on N5 axial | 1.80
5: C1-C2-C3-C4 178°; C2 on C3 axial; Cl6 on N5 equatorial | 2.30

NCC(=O)CCC(=O)O

1: H10-N1-C2-C3 55°; N1-C2-C3-O4 2°; C2-C3-C5-C6 -148°; C3-C5-C6-C7 65°; C5-C6-C7-O8 2° | 0.00
2: H10-N1-C2-C3 146°; N1-C2-C3-O4 -15°; C2-C3-C5-C6 151°; C3-C5-C6-C7 -66°; C5-C6-C7-O8 -4° | 0.54
3: H10-N1-C2-C3 57°; N1-C2-C3-O4 -1°; C2-C3-C5-C6 180°; C3-C5-C6-C7 -180°; C5-C6-C7-O8 0° | 1.34